**Calculated electron affinities of radicals (gas phase, 298.15 K, from a machine-learned potential, ±0.6 kcal/mol)**

radical: anion, electron affinity (kcal/mol)
C=CC[C](C#N)CC: C=CC[C-](C#N)CC, 31.8
CC(=O)[CH]NC(=O)Cc1ccccc1: CC(=O)[CH-]NC(=O)Cc1ccccc1, 43.2
CC(=O)CNC(=O)[CH]c1ccccc1: CC(=O)CNC(=O)[CH-]c1ccccc1, 46.6
[O]CC1CCCCC1c1ccccc1: [O-]CC1CCCCC1c1ccccc1, 48.6
[O]C(=CF)COc1ccccc1: [O-]C(=CF)COc1ccccc1, 49.5
[CH2]C(=O)c1ccc(OC)nn1: [CH2-]C(=O)c1ccc(OC)nn1, 49.7
[CH2]C(=O)CNC(=O)Cc1ccccc1: [CH2-]C(=O)CNC(=O)Cc1ccccc1, 55.7
CN=C(C)[O]: CN=C(C)[O-], 58.5
CC(=O)C[N]C(=O)Cc1ccccc1: CC(=O)C[N-]C(=O)Cc1ccccc1, 76.0
[NH]C(=O)C1CCCC(C(F)(F)F)O1: [NH-]C(=O)C1CCCC(C(F)(F)F)O1, 77.6